Bond strengths (calculated, isolated molecules, 298.15 K, machine-learned potential, ±0.02 eV)

CP(C)(=O)CC#N

| bond | radicals formed | bond dissociation enthalpy (eV) |
| --- | --- | --- |
| C-P | C[P](C)=O + [CH2]C#N | 3.404 |
| C-P | [CH3] + C[P](=O)CC#N | 3.832 |
| C-H | CP(C)(=O)[CH]C#N + [H] | 4.121 |
| C-H | [CH2]P(C)(=O)CC#N + [H] | 4.476 |
| C-C | [CH2]P(C)(C)=O + [C]#N | 5.240 |

O=C(O)C(NB(O)O)C1CO1

| bond | radicals formed | bond dissociation enthalpy (eV) |
| --- | --- | --- |
| C-C | O=C(O)[CH]NB(O)O + [CH]1CO1 | 3.395 |
| C-H | O=C(O)[C](NB(O)O)C1CO1 + [H] | 3.502 |
| C-C | O=[C]O + OB(O)N[CH]C1CO1 | 3.606 |
| C-N | O=C(O)[CH]C1CO1 + [NH]B(O)O | 3.956 |
| C-H | O=C(O)C(NB(O)O)C1[CH]O1 + [H] | 4.564 |
| C-H | O=C(O)C(NB(O)O)[C]1CO1 + [H] | 4.575 |
| C-O | O=[C]C(NB(O)O)C1CO1 + [OH] | 4.791 |
| O-H | [O]C(=O)C(NB(O)O)C1CO1 + [H] | 4.807 |
| N-H | O=C(O)C([N]B(O)O)C1CO1 + [H] | 4.952 |
| O-H | [O]B(O)NC(C(=O)O)C1CO1 + [H] | 5.158 |
| B-N | [NH]C(C(=O)O)C1CO1 + O[B]O | 5.481 |
| B-O | O=C(O)C(N[B]O)C1CO1 + [OH] | 6.408 |

C=CC(C)(C)CC(F)(F)F

| bond | radicals formed | bond dissociation enthalpy (eV) |
| --- | --- | --- |
| C-C | C=C[C](C)CC(F)(F)F + [CH3] | 3.099 |
| C-C | C=C[C](C)C + [CH2]C(F)(F)F | 3.187 |
| C-C | [CH]=C + C[C](C)CC(F)(F)F | 4.109 |
| C-C | [CH2]C(C)(C)C=C + F[C](F)F | 4.315 |
| C-H | C=CC(C)(C)[CH]C(F)(F)F + [H] | 4.410 |
| C-H | [CH2]C(C)(C=C)CC(F)(F)F + [H] | 4.446 |
| C-H | C=[C]C(C)(C)CC(F)(F)F + [H] | 4.687 |
| C-H | [CH]=CC(C)(C)CC(F)(F)F + [H] | 4.807 |
| C-F | C=CC(C)(C)C[C](F)F + [F] | 5.474 |